A molecule relaxed and distorted: calculated positions (Å); atoms in the order of the SMILES, hydrogens last

## COc1ccc(-c2cccnc2CC#N)cc1

Relaxed:
29
positions
C 2.53 -3.99 -1.12
O 1.23 -3.88 -0.58
C 0.79 -2.63 -0.29
C -0.50 -2.55 0.25
C -1.03 -1.32 0.58
C -0.31 -0.13 0.37
C -0.90 1.17 0.75
C -1.38 1.36 2.05
C -1.92 2.58 2.41
C -1.98 3.59 1.46
N -1.55 3.43 0.20
C -1.03 2.25 -0.14
C -0.62 2.14 -1.59
C 0.74 2.62 -1.82
N 1.83 2.98 -1.99
C 0.97 -0.23 -0.17
C 1.53 -1.46 -0.50
H 2.70 -5.05 -1.29
H 3.28 -3.61 -0.43
H 2.61 -3.45 -2.07
H -1.05 -3.46 0.40
H -2.03 -1.26 0.99
H -1.30 0.55 2.76
H -2.29 2.76 3.41
H -2.38 4.56 1.70
H -0.68 1.11 -1.94
H -1.30 2.76 -2.18
H 1.56 0.66 -0.31
H 2.52 -1.50 -0.90

0.67 eV higher:
29
positions
C 2.53 -3.99 -1.12
O 1.23 -3.88 -0.58
C 0.79 -2.63 -0.29
C -0.50 -2.55 0.25
C -1.15 -1.31 0.63
C -0.31 -0.13 0.37
C -0.90 1.17 0.75
C -1.38 1.36 2.05
C -1.92 2.58 2.41
C -1.98 3.59 1.46
N -1.55 3.43 0.20
C -1.03 2.25 -0.14
C -0.62 2.14 -1.59
C 0.74 2.62 -1.82
N 1.83 2.98 -1.99
C 0.97 -0.23 -0.17
C 1.53 -1.46 -0.50
H 2.70 -5.05 -1.29
H 3.28 -3.61 -0.43
H 2.61 -3.45 -2.07
H -1.05 -3.46 0.40
H -2.03 -1.26 0.99
H -1.30 0.55 2.76
H -2.29 2.76 3.41
H -2.38 4.56 1.70
H -0.68 1.11 -1.94
H -1.30 2.76 -2.18
H 1.56 0.66 -0.31
H 2.52 -1.50 -0.90